Electron affinities of radicals (calculated, gas phase, 298.15 K, ±0.02 eV)

radical: anion, electron affinity (eV)
[O]C(=O)Cn1cncn1: O=C([O-])Cn1cncn1, 4.229
O=C(O)[CH]n1cncn1: O=C(O)[CH-]n1cncn1, 2.396